Conformers, computed (gas phase, atoms numbered as in the SMILES, hydrogens last, ±0.1 kcal/mol)

CS(=O)(=O)[C@H]1CCC[C@@H](CO)[C@@H](OCc2c[nH]nn2)CC1:

conformer	shape	ΔE (kcal/mol)
1	C1-S2-C5-C6 166°; C8-C9-C10-O11 -167°; C9-C10-O11-H35 -34°; C9-C12-O13-C14 -171°; C12-O13-C14-C15 50°; hydrogen bond O11-H···O13 1.93 Å	0.00
2	C1-S2-C5-C6 67°; C8-C9-C10-O11 -178°; C9-C10-O11-H35 -93°; C9-C12-O13-C14 -73°; C12-O13-C14-C15 -63°; hydrogen bond O11-H···N19 2.02 Å	1.76
3	C1-S2-C5-C6 -69°; C8-C9-C10-O11 -165°; C9-C10-O11-H35 -36°; C9-C12-O13-C14 -160°; C12-O13-C14-C15 60°; hydrogen bond O11-H···O13 1.94 Å	2.54
4	C1-S2-C5-C6 176°; C8-C9-C10-O11 -69°; C9-C10-O11-H35 171°; C9-C12-O13-C14 -151°; C12-O13-C14-C15 -178°	3.46
5	C1-S2-C5-C6 64°; C8-C9-C10-O11 -171°; C9-C10-O11-H35 -17°; C9-C12-O13-C14 -173°; C12-O13-C14-C15 -100°; hydrogen bond O11-H···O13 1.86 Å	3.78

NC(=O)c1nnc(C#C[C@H]2NCC[C@H]3CNC[C@H]32)o1:

conformer	shape	ΔE (kcal/mol)
1	H20-N1-C2-O3 -1°; N1-C2-C4-N5 0°; C9 on C10 equatorial; C15 on C14 equatorial; C17 on C18 axial	0.00
2	H20-N1-C2-O3 -180°; N1-C2-C4-N5 2°; C9 on C10 equatorial; C15 on C14 equatorial; C17 on C18 axial	0.60
3	H20-N1-C2-O3 1°; N1-C2-C4-N5 1°	3.24
4	H20-N1-C2-O3 -180°; N1-C2-C4-N5 -1°	3.30
5	H20-N1-C2-O3 -180°; N1-C2-C4-N5 -1°	3.40